## Bond dissociation enthalpies of C#CCNC(=O)C(N)F, computed (gas phase, 298.15 K, ±2 kJ/mol)

| bond | radicals formed | bond dissociation enthalpy (kJ/mol) |
| --- | --- | --- |
| C-C | [C]#C + [CH2]NC(=O)C(N)F | 485 |
| C-N | C#C[CH2] + [NH]C(=O)C(N)F | 352 |
| C-N | C#CC[NH] + NC(F)[C]=O | 413 |
| C-C | C#CCN[C]=O + N[CH]F | 360 |
| C-N | C#CCNC(=O)[CH]F + [NH2] | 370 |
| C-F | C#CCNC(=O)[CH]N + [F] | 428 |
| C-H | [C]#CCNC(=O)C(N)F + [H] | 560 |
| C-H | C#C[CH]NC(=O)C(N)F + [H] | 345 |
| N-H | C#CC[N]C(=O)C(N)F + [H] | 458 |
| C-H | C#CCNC(=O)[C](N)F + [H] | 370 |
| N-H | C#CCNC(=O)C([NH])F + [H] | 427 |